**Calculated bond dissociation enthalpies of Nc1cccc(OCC(F)(F)F)c1 (gas phase, 298.15 K, ±0.6 kcal/mol)**

bond: radicals formed | bond dissociation enthalpy (kcal/mol)
- C-O: Nc1cccc([O])c1 + [CH2]C(F)(F)F | 65.2
- N-H: [NH]c1cccc(OCC(F)(F)F)c1 + [H] (hydrogen atom) | 91.0
- C-C: [CH2]Oc1cccc(N)c1 + F[C](F)F | 95.1
- C-H: Nc1cccc(O[CH]C(F)(F)F)c1 + [H] (hydrogen atom) | 97.0
- C-O: Nc1c[c]ccc1 + [O]CC(F)(F)F | 102.0
- C-N: [NH2] (amino radical) + FC(F)(F)COc1c[c]ccc1 | 104.7
- C-H: Nc1c[c]cc(OCC(F)(F)F)c1 + [H] (hydrogen atom) | 112.6
- C-H: Nc1cc[c]c(OCC(F)(F)F)c1 + [H] (hydrogen atom) | 113.7
- C-H: Nc1[c]c(OCC(F)(F)F)ccc1 + [H] (hydrogen atom) | 113.8
- C-H: Nc1[c]ccc(OCC(F)(F)F)c1 + [H] (hydrogen atom) | 114.3
- C-F: Nc1cccc(OC[C](F)F)c1 + [F] (fluorine atom) | 127.3